## Calculated reaction enthalpies from bond strengths (gas phase, 298.15 K, bond dissociation enthalpies in kJ/mol, machine-learned potential, ±2 kJ/mol)

CC=CC(=O)CC + hydrogen peroxide, OO -> methanol, CO + CC=CC(=O)CO: ΔH -200.1 kJ/mol
  broken: C-C in CC=CC(=O)CC 352.2, O-O in hydrogen peroxide, OO 209.5
  formed: C-O in methanol, CO 384.1, C-O in CC=CC(=O)CO 377.7